Bond strengths (computed, gas phase, 298.15 K, some bonds left out, ±2 kJ/mol)

O=C(CC(=O)c1ccncc1)c1ccccc1

bond	radicals formed	bond dissociation enthalpy (kJ/mol)
C-H	O=C(CC(=O)c1ccccc1)c1[c]cncc1 + [H]	475.3
C-H	O=C(CC(=O)c1ccncc1)c1c[c]ccc1 + [H]	472.2
C-H	O=C(CC(=O)c1ccncc1)c1cc[c]cc1 + [H]	472.1
C-H	O=C(CC(=O)c1ccncc1)c1[c]cccc1 + [H]	471.6
C-H	O=C(CC(=O)c1ccccc1)c1c[c]ncc1 + [H]	450.8
C-C	O=[C]CC(=O)c1ccncc1 + [c]1ccccc1	418.3
C-C	O=[C]CC(=O)c1ccccc1 + [c]1ccncc1	408.3
C-H	O=C([CH]C(=O)c1ccncc1)c1ccccc1 + [H]	396.5
C-C	[CH2]C(=O)c1ccccc1 + O=[C]c1ccncc1	331.7
C-C	O=[C]c1ccccc1 + [CH2]C(=O)c1ccncc1	325.9

O=C(CCO)CC(=O)C(F)F

bond	radicals formed	bond dissociation enthalpy (kJ/mol)
O-H	[O]CCC(=O)CC(=O)C(F)F + [H]	449.6
C-F	O=C([CH]F)CC(=O)CCO + [F]	448.8
C-O	[CH2]CC(=O)CC(=O)C(F)F + [OH]	400.5
C-H	O=C(C[CH]O)CC(=O)C(F)F + [H]	397.7
C-H	O=C([CH]CO)CC(=O)C(F)F + [H]	392.3
C-H	O=C(CCO)CC(=O)[C](F)F + [H]	391.2
C-H	O=C([CH]C(=O)C(F)F)CCO + [H]	383.2
C-C	O=[C]CC(=O)C(F)F + [CH2]CO	366.5
C-C	[CH2]C(=O)CC(=O)C(F)F + [CH2]O	346.5
C-C	O=[C]CC(=O)CCO + F[CH]F	342.2
C-C	[CH2]C(=O)CCO + O=[C]C(F)F	331.8
C-C	O=[C]CCO + [CH2]C(=O)C(F)F	318.7

O=C(CCO)CC(=O)[N+](=O)[O-]

bond	radicals formed	bond dissociation enthalpy (kJ/mol)
O-H	[O]CCC(=O)CC(=O)[N+](=O)[O-] + [H]	448.5
C-H	O=C([CH]C(=O)[N+](=O)[O-])CCO + [H]	404.2
C-O	[CH2]CC(=O)CC(=O)[N+](=O)[O-] + [OH]	401.2
C-H	O=C(C[CH]O)CC(=O)[N+](=O)[O-] + [H]	399.1
C-H	O=C([CH]CO)CC(=O)[N+](=O)[O-] + [H]	394.0
C-C	O=[C]CC(=O)[N+](=O)[O-] + [CH2]CO	371.6
C-C	[CH2]C(=O)CC(=O)[N+](=O)[O-] + [CH2]O	348.6
C-C	O=[C]CCO + [CH2]C(=O)[N+](=O)[O-]	323.0
C-N	O=[C]CC(=O)CCO + O=[N+][O-]	213.4

O=C(CCO)CC(=O)c1ccc(C(F)(F)F)cc1

bond	radicals formed	bond dissociation enthalpy (kJ/mol)
C-F	O=C(CCO)CC(=O)c1ccc([C](F)F)cc1 + [F]	487.3
C-H	O=C(CCO)CC(=O)c1c[c]c(C(F)(F)F)cc1 + [H]	478.1
C-H	O=C(CCO)CC(=O)c1[c]cc(C(F)(F)F)cc1 + [H]	473.0
C-C	O=C(CCO)CC(=O)c1cc[c]cc1 + F[C](F)F	458.0
O-H	[O]CCC(=O)CC(=O)c1ccc(C(F)(F)F)cc1 + [H]	450.5
C-C	O=[C]CC(=O)CCO + FC(F)(F)c1cc[c]cc1	411.4
C-O	[CH2]CC(=O)CC(=O)c1ccc(C(F)(F)F)cc1 + [OH]	401.2
C-H	O=C(C[CH]O)CC(=O)c1ccc(C(F)(F)F)cc1 + [H]	392.2
C-H	O=C([CH]CO)CC(=O)c1ccc(C(F)(F)F)cc1 + [H]	390.3
C-H	O=C([CH]C(=O)c1ccc(C(F)(F)F)cc1)CCO + [H]	388.0
C-C	O=[C]CC(=O)c1ccc(C(F)(F)F)cc1 + [CH2]CO	367.3
C-C	[CH2]C(=O)CC(=O)c1ccc(C(F)(F)F)cc1 + [CH2]O	345.5
C-C	O=[C]CCO + [CH2]C(=O)c1ccc(C(F)(F)F)cc1	328.0
C-C	[CH2]C(=O)CCO + O=[C]c1ccc(C(F)(F)F)cc1	326.3

O=C(CF)CC(=O)CF

bond	radicals formed	bond dissociation enthalpy (kJ/mol)
C-F	[CH2]C(=O)CC(=O)CF + [F]	435.5
C-H	O=C([CH]C(=O)CF)CF + [H]	390.0
C-H	O=C([CH]F)CC(=O)CF + [H]	382.5
C-C	O=[C]CC(=O)CF + [CH2]F	350.9
C-C	O=[C]CF + [CH2]C(=O)CF	325.0

O=C(CO)CC(=O)C1CO1

bond	radicals formed	bond dissociation enthalpy (kJ/mol)
O-H	[O]CC(=O)CC(=O)C1CO1 + [H]	461.5
C-H	O=C(CO)CC(=O)C1[CH]O1 + [H]	441.5
C-H	O=C(CO)CC(=O)[C]1CO1 + [H]	409.7
C-H	O=C([CH]C(=O)C1CO1)CO + [H]	385.2
C-C	O=[C]CC(=O)CO + [CH]1CO1	379.9
C-O	[CH2]C(=O)CC(=O)C1CO1 + [OH]	374.7
C-C	O=[C]CC(=O)C1CO1 + [CH2]O	350.7
C-H	O=C([CH]O)CC(=O)C1CO1 + [H]	336.6
C-C	O=[C]CO + [CH2]C(=O)C1CO1	332.7
C-C	[CH2]C(=O)CO + O=[C]C1CO1	332.3